## Conformers, computed (gas phase, atoms numbered as in the SMILES, hydrogens last, ±0.1 kcal/mol)

### O=[N+]([O-])[C@](O)([C@@H]1C[C@H]2CSCO[C@H]2O1)[C@@H]1CCCCS1

conformer	shape	energy above the lowest (kcal/mol)
1	O1-N2-C4-O5 -165°; N2-C4-O5-H21 -24°; N2-C4-C6-C7 50°; N2-C4-C15-C16 -58°; C7 on C8 axial; O14 on C13 equatorial; C4 on C15 equatorial; hydrogen bond O5-H···O3 1.96 Å	0.00
2	O1-N2-C4-O5 -174°; N2-C4-O5-H21 -20°; N2-C4-C6-C7 172°; N2-C4-C15-C16 81°; hydrogen bond O5-H···O3 1.94 Å	2.10
3	O1-N2-C4-O5 14°; N2-C4-O5-H21 -21°; N2-C4-C6-C7 49°; N2-C4-C15-C16 -57°; hydrogen bond O5-H···O1 1.92 Å	2.33
4	O1-N2-C4-O5 11°; N2-C4-O5-H21 -43°; N2-C4-C6-C7 174°; N2-C4-C15-C16 -140°; C7 on C8 axial; O14 on C13 equatorial; C4 on C15 equatorial	2.78
5	O1-N2-C4-O5 4°; N2-C4-O5-H21 -11°; N2-C4-C6-C7 158°; N2-C4-C15-C16 -64°; hydrogen bond O5-H···O1 1.88 Å	3.87

### C/C(=C\[Si](C)(C)C)C1CC1

conformer	shape	energy above the lowest (kcal/mol)
1	C2-C3-Si4-C5 59°; C1-C2-C8-C9 -27°	0.00
2	C2-C3-Si4-C5 -62°; C1-C2-C8-C9 -89°	0.18
3	C2-C3-Si4-C5 180°; C1-C2-C8-C9 -144°	0.41

### C[C@H]1CC[C@H]2CCNC[C@H]2C[C@@H]1S(=O)(=O)c1cccn1C(N)=O

conformer	shape	energy above the lowest (kcal/mol)
1	C11-C12-S13-O14 -70°; C12-S13-C16-C17 109°; C19-N20-C21-N22 169°; N20-C21-N22-H47 -174°; C4 on C5 axial; C11 on C10 equatorial; hydrogen bond N22-H···O15 1.82 Å	0.00
2	C11-C12-S13-O14 158°; C12-S13-C16-C17 -113°; C19-N20-C21-N22 -163°; N20-C21-N22-H47 13°; hydrogen bond N22-H···O14 1.85 Å	0.75
3	C11-C12-S13-O14 161°; C12-S13-C16-C17 -113°; C19-N20-C21-N22 -164°; N20-C21-N22-H47 175°; hydrogen bond N22-H···O14 1.84 Å	0.83
4	C11-C12-S13-O14 49°; C12-S13-C16-C17 -89°; C19-N20-C21-N22 -158°; N20-C21-N22-H47 -7°; hydrogen bond N22-H···O15 1.78 Å	1.11
5	C11-C12-S13-O14 40°; C12-S13-C16-C17 -96°; C19-N20-C21-N22 -150°; N20-C21-N22-H47 -175°; hydrogen bond N22-H···O14 1.81 Å	2.41

### C[C@H]1CC[C@@H]2CCNC[C@H]2C[C@H]1S(=O)(=O)c1cccn1C(N)=O

conformer	shape	energy above the lowest (kcal/mol)
1	C11-C12-S13-O14 69°; C12-S13-C16-C17 -111°; C19-N20-C21-N22 -165°; N20-C21-N22-H47 175°; C4 on C5 equatorial; C11 on C10 equatorial; hydrogen bond N22-H···O15 1.83 Å	0.00
2	C11-C12-S13-O14 -64°; C12-S13-C16-C17 -112°; C19-N20-C21-N22 -166°; N20-C21-N22-H47 174°; hydrogen bond N22-H···O14 1.83 Å	3.91
3	C11-C12-S13-O14 180°; C12-S13-C16-C17 -88°; C19-N20-C21-N22 -158°; N20-C21-N22-H47 -9°; hydrogen bond N22-H···O15 1.78 Å	4.80
4	C11-C12-S13-O14 -178°; C12-S13-C16-C17 -91°; C19-N20-C21-N22 -159°; N20-C21-N22-H47 -6°; hydrogen bond N22-H···O15 1.77 Å	6.23
5	C11-C12-S13-O14 180°; C12-S13-C16-C17 -89°; C19-N20-C21-N22 -160°; N20-C21-N22-H47 -177°; hydrogen bond N22-H···O15 1.76 Å	6.44

### C=C[C@](O)(C[C@@H]1CO1)OC

conformer	shape	energy above the lowest (kcal/mol)
1	C1-C2-C3-O4 10°; C2-C3-O4-H14 -162°; C2-C3-C5-C6 176°; C3-C5-C6-C7 36°; C2-C3-O9-C10 -63°; hydrogen bond O4-H···O8 1.87 Å	0.00
2	C1-C2-C3-O4 13°; C2-C3-O4-H14 -137°; C2-C3-C5-C6 73°; C3-C5-C6-C7 143°; C2-C3-O9-C10 -64°; hydrogen bond O4-H···O8 2.10 Å	1.03
3	C1-C2-C3-O4 2°; C2-C3-O4-H14 -179°; C2-C3-C5-C6 -62°; C3-C5-C6-C7 150°; C2-C3-O9-C10 -56°	2.02
4	C1-C2-C3-O4 8°; C2-C3-O4-H14 -172°; C2-C3-C5-C6 -178°; C3-C5-C6-C7 -93°; C2-C3-O9-C10 -59°	2.25
5	C1-C2-C3-O4 -151°; C2-C3-O4-H14 -137°; C2-C3-C5-C6 67°; C3-C5-C6-C7 143°; C2-C3-O9-C10 -69°; hydrogen bond O4-H···O8 2.17 Å	2.80

### NN[C@H]1CCNCN1

conformer	shape	energy above the lowest (kcal/mol)
1	H9-N1-N2-C3 26°; N1-N2-C3-C4 -177°; N2 on C3 equatorial	0.00
2	H9-N1-N2-C3 -35°; N1-N2-C3-C4 165°; N2 on C3 equatorial	0.40
3	H9-N1-N2-C3 92°; N1-N2-C3-C4 -71°; N2 on C3 equatorial	0.84
4	H9-N1-N2-C3 -153°; N1-N2-C3-C4 69°; N2 on C3 equatorial	1.82
5	H9-N1-N2-C3 84°; N1-N2-C3-C4 62°; N2 on C3 equatorial	1.90